**Computed bond lengths and angles (isolated molecules, atoms numbered as in the SMILES, hydrogens last)**

**CS(=O)(=O)CNC(=O)C[N+](=O)[O-]**

bond: length (Å)
- C1-S2: 1.764
- S2=O3: 1.432
- S2=O4: 1.433
- S2-C5: 1.795
- C5-N6: 1.432
- N6-C7: 1.351
- C7=O8: 1.216
- C7-C9: 1.526
- C9-N10: 1.491
- N10=O11: 1.227
- N10-O12: 1.215
- C1-H13: 1.086
- C1-H14: 1.086
- C1-H15: 1.088
- C5-H16: 1.089
- C5-H17: 1.087
- N6-H18: 1.009
- C9-H19: 1.082
- C9-H20: 1.087

angle: value (degrees)
- C1-S2-O3: 108.9
- C1-S2-O4: 108.5
- C1-S2-C5: 104.1
- O3-S2-O4: 120.7
- O3-S2-C5: 106.3
- O4-S2-C5: 107.1
- S2-C5-N6: 112.7
- C5-N6-C7: 120.7
- N6-C7-O8: 124.2
- N6-C7-C9: 117.1
- O8-C7-C9: 118.6
- C7-C9-N10: 114.0
- C9-N10-O11: 117.0
- C9-N10-O12: 117.6

**N#C/C(=N/[C@@H]1[C@H](CO)CCC[C@@H]1C(F)(F)F)n1ncnn1**

bond: length (Å)
- N1#C2: 1.156
- C2-C3: 1.447
- C3=N4: 1.258
- N4-C5: 1.456
- C5-C6: 1.542
- C6-C7: 1.516
- C7-O8: 1.422
- C6-C9: 1.526
- C9-C10: 1.524
- C10-C11: 1.524
- C11-C12: 1.526
- C12-C13: 1.513
- C13-F14: 1.336
- C13-F15: 1.341
- C13-F16: 1.339
- C3-N17: 1.430
- N17:N18: 1.331
- N18:C19: 1.319
- C19:N20: 1.356
- N20:N21: 1.300
- C12-C5: 1.535
- N21:N17: 1.331
- C5-H22: 1.087
- C6-H23: 1.095
- C7-H24: 1.095
- C7-H25: 1.093
- O8-H26: 0.958
- C9-H27: 1.092
- C9-H28: 1.092
- C10-H29: 1.094
- C10-H30: 1.090
- C11-H31: 1.089
- C11-H32: 1.090
- C12-H33: 1.094
- C19-H34: 1.074

angle: value (degrees)
- N1-C2-C3: 178.9
- C2-C3-N4: 119.2
- C2-C3-N17: 112.6
- N4-C3-N17: 128.2
- C3-N4-C5: 123.9
- N4-C5-C6: 107.3
- N4-C5-C12: 109.6
- C6-C5-C12: 108.6
- C5-C6-C7: 111.7
- C5-C6-C9: 112.2
- C7-C6-C9: 110.6
- C6-C7-O8: 108.5
- C6-C9-C10: 111.6
- C9-C10-C11: 111.3

**CC(C)c1cc(/N=N/c2cc(S)cnc2Br)cnn1**

bond: length (Å)
- C1-C2: 1.527
- C2-C3: 1.527
- C2-C4: 1.508
- C4:C5: 1.393
- C5:C6: 1.381
- C6-N7: 1.422
- N7=N8: 1.252
- N8-C9: 1.415
- C9:C10: 1.392
- C10:C11: 1.388
- C11-S12: 1.758
- C11:C13: 1.397
- C13:N14: 1.331
- N14:C15: 1.319
- C15-Br16: 1.886
- C6:C17: 1.392
- C17:N18: 1.330
- N18:N19: 1.329
- N19:C4: 1.340
- C15:C9: 1.399
- C1-H20: 1.089
- C1-H21: 1.089
- C1-H22: 1.090
- C2-H23: 1.092
- C3-H24: 1.089
- C3-H25: 1.089
- C3-H26: 1.090
- C5-H27: 1.080
- C10-H28: 1.081
- S12-H29: 1.337
- C13-H30: 1.083
- C17-H31: 1.081

angle: value (degrees)
- C1-C2-C3: 110.9
- C1-C2-C4: 110.6
- C3-C2-C4: 110.3
- C2-C4-C5: 121.8
- C2-C4-N19: 115.7
- C5-C4-N19: 122.5
- C4-C5-C6: 116.9
- C5-C6-N7: 125.7
- C5-C6-C17: 117.8
- N7-C6-C17: 116.5
- C6-N7-N8: 112.9
- N7-N8-C9: 113.9
- N8-C9-C10: 123.5
- N8-C9-C15: 118.3

**C[Si](C)(C)COO**

bond: length (Å)
- C1-Si2: 1.864
- Si2-C3: 1.867
- Si2-C4: 1.863
- Si2-C5: 1.896
- C5-O6: 1.413
- O6-O7: 1.463
- C1-H8: 1.091
- C1-H9: 1.091
- C1-H10: 1.090
- C3-H11: 1.091
- C3-H12: 1.091
- C3-H13: 1.091
- C4-H14: 1.091
- C4-H15: 1.091
- C4-H16: 1.090
- C5-H17: 1.095
- C5-H18: 1.096
- O7-H19: 0.964

angle: value (degrees)
- C1-Si2-C3: 110.9
- C1-Si2-C4: 110.7
- C1-Si2-C5: 109.0
- C3-Si2-C4: 110.9
- C3-Si2-C5: 106.3
- C4-Si2-C5: 108.9
- Si2-C5-O6: 107.3
- C5-O6-O7: 107.2

**CS(=O)(=O)c1ccc(-c2cccs2)o1**

bond: length (Å)
- C1-S2: 1.764
- S2=O3: 1.429
- S2=O4: 1.430
- S2-C5: 1.743
- C5:C6: 1.358
- C6:C7: 1.424
- C7:C8: 1.366
- C8-C9: 1.442
- C9:C10: 1.372
- C10:C11: 1.418
- C11:C12: 1.366
- C12:S13: 1.711
- C8:O14: 1.361
- O14:C5: 1.361
- S13:C9: 1.720
- C1-H15: 1.086
- C1-H16: 1.088
- C1-H17: 1.087
- C6-H18: 1.075
- C7-H19: 1.076
- C10-H20: 1.079
- C11-H21: 1.078
- C12-H22: 1.077

angle: value (degrees)
- C1-S2-O3: 107.7
- C1-S2-O4: 108.7
- C1-S2-C5: 103.3
- O3-S2-O4: 121.3
- O3-S2-C5: 108.8
- O4-S2-C5: 105.6
- S2-C5-C6: 130.6
- S2-C5-O14: 118.1
- C6-C5-O14: 111.3
- C5-C6-C7: 105.6
- C6-C7-C8: 106.5
- C7-C8-C9: 133.4
- C7-C8-O14: 110.3
- C9-C8-O14: 116.3

**NC(=O)CC(=O)OC(=O)Cc1ccncc1**

bond: length (Å)
- N1-C2: 1.354
- C2=O3: 1.215
- C2-C4: 1.523
- C4-C5: 1.506
- C5=O6: 1.186
- C5-O7: 1.411
- O7-C8: 1.356
- C8=O9: 1.201
- C8-C10: 1.509
- C10-C11: 1.509
- C11:C12: 1.390
- C12:C13: 1.390
- C13:N14: 1.336
- N14:C15: 1.337
- C15:C16: 1.389
- C16:C11: 1.392
- N1-H17: 1.007
- N1-H18: 1.003
- C4-H19: 1.088
- C4-H20: 1.086
- C10-H21: 1.087
- C10-H22: 1.087
- C12-H23: 1.081
- C13-H24: 1.082
- C15-H25: 1.083
- C16-H26: 1.081

angle: value (degrees)
- N1-C2-O3: 123.6
- N1-C2-C4: 115.5
- O3-C2-C4: 120.8
- C2-C4-C5: 111.7
- C4-C5-O6: 126.0
- C4-C5-O7: 115.9
- O6-C5-O7: 118.0
- C5-O7-C8: 120.0
- O7-C8-O9: 124.0
- O7-C8-C10: 110.6
- O9-C8-C10: 125.3
- C8-C10-C11: 107.0
- C10-C11-C12: 121.1
- C10-C11-C16: 120.8